## Reaction enthalpies from bond strengths, calculated (isolated molecules, 298.15 K, bond dissociation enthalpies in kJ/mol, machine-learned potential, ±2 kJ/mol)

O=Cn1ccc(=O)cc1 + [H][H] → O=c1cc[nH]cc1 + C=O: ΔH 24 kJ/mol
  broken: N-C in O=Cn1ccc(=O)cc1 338, H-H in [H][H] 435
  formed: N-H in O=c1cc[nH]cc1 381, C-H in C=O 368